## Calculated isomers (isolated molecules, 298.15 K, from a machine-learned potential, ±0.9 kJ/mol)

### C6H10N2O3

| isomer | relative enthalpy (kJ/mol) |
| --- | --- |
| CO[C@H]1NC(=O)[C@@H]1NC(C)=O | 0 |
| CO[C@H]1NC(=O)[C@H]1NC(C)=O | 3 |

### C6H7NO3

| isomer | relative enthalpy (kJ/mol) |
| --- | --- |
| C=C[C@H](C=O)/C=C/[N+](=O)[O-] | 0 |
| C=C[C@H](C=O)/C=C\[N+](=O)[O-] | 3 |